Conformers (calculated, isolated molecules, atoms numbered as in the SMILES, hydrogens last, ±0.004 eV)

**CO[C@H]1CC[C@H](P(C)C)N1**

{"conformer": "1", "shape": "C1-O2-C3-C4 176°; C5-C6-P7-C8 166°", "delta_e_ev": 0.000}
{"conformer": "2", "shape": "C1-O2-C3-C4 178°; C5-C6-P7-C8 -65°", "delta_e_ev": 0.006}
{"conformer": "3", "shape": "C1-O2-C3-C4 81°; C5-C6-P7-C8 -66°", "delta_e_ev": 0.010}
{"conformer": "4", "shape": "C1-O2-C3-C4 82°; C5-C6-P7-C8 -179°", "delta_e_ev": 0.021}

**CO[C@H]1CC[C@@H](P(C)C)N1**

{"conformer": "1", "shape": "C1-O2-C3-C4 179°; C5-C6-P7-C8 71°", "delta_e_ev": 0.000}
{"conformer": "2", "shape": "C1-O2-C3-C4 -178°; C5-C6-P7-C8 -69°", "delta_e_ev": 0.068}
{"conformer": "3", "shape": "C1-O2-C3-C4 82°; C5-C6-P7-C8 -168°", "delta_e_ev": 0.097}
{"conformer": "4", "shape": "C1-O2-C3-C4 83°; C5-C6-P7-C8 -61°", "delta_e_ev": 0.097}
{"conformer": "5", "shape": "C1-O2-C3-C4 -59°; C5-C6-P7-C8 71°", "delta_e_ev": 0.097}

**CO[C@H]1CC[C@H](S(=O)(=O)[C@H]2CCc3ncncc3C2)C1**

{"conformer": "1", "shape": "C1-O2-C3-C4 172°; C5-C6-S7-O8 -53°; C6-S7-C10-C11 65°", "delta_e_ev": 0.000}
{"conformer": "2", "shape": "C1-O2-C3-C4 173°; C5-C6-S7-O8 -55°; C6-S7-C10-C11 67°", "delta_e_ev": 0.044}
{"conformer": "3", "shape": "C1-O2-C3-C4 75°; C5-C6-S7-O8 60°; C6-S7-C10-C11 -48°", "delta_e_ev": 0.054}
{"conformer": "4", "shape": "C1-O2-C3-C4 170°; C5-C6-S7-O8 -39°; C6-S7-C10-C11 -60°", "delta_e_ev": 0.055}

**CO[C@H]1CC[C@H](S(=O)(=O)c2coc(C(=O)CCC(N)=O)c2O)C1**

{"conformer": "1", "shape": "C1-O2-C3-C4 169°; C5-C6-S7-O8 61°; C6-S7-C10-C11 109°; O12-C13-C14-O15 179°; C13-C14-C16-C17 152°; hydrogen bond O22-H···O15 1.88 Å", "delta_e_ev": 0.000}
{"conformer": "2", "shape": "C1-O2-C3-C4 169°; C5-C6-S7-O8 180°; C6-S7-C10-C11 -124°; O12-C13-C14-O15 179°; C13-C14-C16-C17 180°; hydrogen bond O22-H···O15 1.92 Å", "delta_e_ev": 0.008}
{"conformer": "3", "shape": "C1-O2-C3-C4 171°; C5-C6-S7-O8 -172°; C6-S7-C10-C11 -108°; O12-C13-C14-O15 -179°; C13-C14-C16-C17 -144°; hydrogen bond O22-H···O15 1.88 Å", "delta_e_ev": 0.009}
{"conformer": "4", "shape": "C1-O2-C3-C4 169°; C5-C6-S7-O8 -180°; C6-S7-C10-C11 -86°; O12-C13-C14-O15 1°; C13-C14-C16-C17 177°; hydrogen bond N19-H···O15 2.14 Å; hydrogen bond O22-H···O8 1.89 Å", "delta_e_ev": 0.045}
{"conformer": "5", "shape": "C1-O2-C3-C4 71°; C5-C6-S7-O8 179°; C6-S7-C10-C11 -106°; O12-C13-C14-O15 -180°; C13-C14-C16-C17 -177°; hydrogen bond O22-H···O15 1.90 Å", "delta_e_ev": 0.086}

**CO[C@H]1CC[C@@H](S(=O)(=O)c2coc(C(=O)CCC(N)=O)c2O)C1**

{"conformer": "1", "shape": "C1-O2-C3-C4 78°; C5-C6-S7-O8 -50°; C6-S7-C10-C11 -81°; O12-C13-C14-O15 1°; C13-C14-C16-C17 180°; hydrogen bond N19-H···O15 2.10 Å; hydrogen bond O22-H···O9 1.89 Å", "delta_e_ev": 0.000}
{"conformer": "2", "shape": "C1-O2-C3-C4 177°; C5-C6-S7-O8 -58°; C6-S7-C10-C11 -104°; O12-C13-C14-O15 -179°; C13-C14-C16-C17 -160°; hydrogen bond O22-H···O15 1.90 Å", "delta_e_ev": 0.045}
{"conformer": "3", "shape": "C1-O2-C3-C4 69°; C5-C6-S7-O8 62°; C6-S7-C10-C11 -127°; O12-C13-C14-O15 -15°; C13-C14-C16-C17 121°; hydrogen bond O22-H···O20 1.68 Å", "delta_e_ev": 0.059}
{"conformer": "4", "shape": "C1-O2-C3-C4 175°; C5-C6-S7-O8 170°; C6-S7-C10-C11 -104°; O12-C13-C14-O15 180°; C13-C14-C16-C17 -79°; hydrogen bond O22-H···O15 1.90 Å", "delta_e_ev": 0.131}
{"conformer": "5", "shape": "C1-O2-C3-C4 175°; C5-C6-S7-O8 48°; C6-S7-C10-C11 89°; O12-C13-C14-O15 0°; C13-C14-C16-C17 -180°; hydrogen bond O22-H···O9 1.92 Å", "delta_e_ev": 0.193}

**CO[C@H]1CC[C@](S)(N(C)C)[C@H](CC(=O)[C@H]2CCCNCC2)C1**

{"conformer": "1", "shape": "C1-O2-C3-C4 169°; C5-C6-S7-H31 168°; C5-C6-N8-C9 43°; C6-C11-C12-C13 97°; C11-C12-C13-O14 23°; O2 on C3 equatorial; S7 on C6 axial; N8 on C6 equatorial; C12 on C11 axial", "delta_e_ev": 0.000}
{"conformer": "2", "shape": "C1-O2-C3-C4 71°; C5-C6-S7-H31 -47°; C5-C6-N8-C9 55°; C6-C11-C12-C13 160°; C11-C12-C13-O14 -38°; O2 on C3 equatorial; S7 on C6 axial; N8 on C6 equatorial; C12 on C11 axial", "delta_e_ev": 0.059}
{"conformer": "3", "shape": "C1-O2-C3-C4 70°; C5-C6-S7-H31 -60°; C5-C6-N8-C9 40°; C6-C11-C12-C13 77°; C11-C12-C13-O14 52°; O2 on C3 equatorial; S7 on C6 axial; N8 on C6 equatorial; C12 on C11 axial", "delta_e_ev": 0.113}
{"conformer": "4", "shape": "C1-O2-C3-C4 71°; C5-C6-S7-H31 172°; C5-C6-N8-C9 45°; C6-C11-C12-C13 100°; C11-C12-C13-O14 -100°; O2 on C3 equatorial; S7 on C6 axial; N8 on C6 equatorial; C12 on C11 axial", "delta_e_ev": 0.240}
{"conformer": "5", "shape": "C1-O2-C3-C4 166°; C5-C6-S7-H31 -45°; C5-C6-N8-C9 57°; C6-C11-C12-C13 139°; C11-C12-C13-O14 -106°; O2 on C3 equatorial; S7 on C6 axial; N8 on C6 equatorial; C12 on C11 axial", "delta_e_ev": 0.305}